Geometry and vibrations, computed (gas phase, Å, at the energy minimum)

**FC(F)(F)Oc1ccc(Cc2ccccc2)s1, C12H9F3OS**

Frequencies (harmonic, cm-1): 8, 14, 28, 43, 65, 82, 170, 191, 258, 302, 327, 348, 366, 409, 467, 471, 503, 536, 564, 589, 628, 630, 643, 677, 691, 710, 745, 773, 781, 810, 835, 858, 882, 911, 921, 940, 987, 1006, 1019, 1049, 1050, 1100, 1158, 1173, 1199, 1203, 1222, 1226, 1230, 1251, 1256, 1304, 1314, 1341, 1367, 1382, 1478, 1491, 1532, 1533, 1606, 1634, 1654, 3038, 3083, 3170, 3173, 3187, 3197, 3208, 3211, 3239
Zero-point energy: 116.4 kcal/mol
Entropy at 298.15 K (vibrations below 60 cm^-1 counted as 60): 513.9 J/(mol K)
Rotational constants (GHz): 1.110, 0.186, 0.177

26
FC(F)(F)Oc1ccc(Cc2ccccc2)s1
C 0.603 -0.784 -0.585
C 0.603 1.503 3.180
C 1.405 2.446 0.696
H 0.290 1.131 4.145
F -2.587 -0.905 -3.779
H 1.718 2.815 -0.272
H 2.547 -0.555 0.178
C -0.655 -2.669 -1.146
C 0.645 2.875 2.941
C 1.045 3.344 1.698
C 1.368 1.074 0.926
S -0.919 -0.105 -1.031
F -2.527 -3.039 -3.584
C 1.741 0.098 -0.162
H 0.915 -0.456 2.361
H 1.077 4.407 1.503
H 2.121 0.651 -1.023
H 0.363 3.569 3.720
F -4.380 -1.989 -3.281
O -2.867 -1.807 -1.758
H -0.880 -3.713 -1.293
C 0.960 0.611 2.178
C -3.077 -1.932 -3.092
C 0.590 -2.145 -0.693
H 1.448 -2.755 -0.456
C -1.547 -1.671 -1.372

**C1CN[C@]23SCCC[C@H]2SC[C@H]3C1, C10H17NS2**

Frequencies (harmonic, cm-1): 102, 126, 150, 181, 221, 239, 256, 313, 331, 356, 392, 415, 423, 473, 488, 508, 544, 595, 618, 702, 732, 745, 783, 834, 852, 863, 878, 887, 914, 943, 972, 988, 1010, 1050, 1070, 1078, 1099, 1124, 1137, 1144, 1164, 1175, 1191, 1198, 1220, 1242, 1245, 1275, 1296, 1307, 1315, 1340, 1353, 1370, 1379, 1383, 1391, 1403, 1411, 1472, 1478, 1483, 1486, 1491, 1497, 1498, 1509, 2994, 3006, 3015, 3022, 3034, 3037, 3038, 3051, 3068, 3071, 3080, 3088, 3094, 3094, 3103, 3126, 3519
Zero-point energy: 165.2 kcal/mol
Entropy at 298.15 K (vibrations below 60 cm^-1 counted as 60): 434.1 J/(mol K)
Rotational constants (GHz): 0.946, 0.643, 0.502

30
C1CN[C@]23SCCC[C@H]2SC[C@H]3C1
C -2.371 0.637 -0.241
C -0.040 1.377 0.860
H 1.766 -0.622 0.888
C -0.728 -2.808 0.512
H -2.399 0.605 -1.329
H 1.366 -2.924 1.017
H -0.131 1.186 1.931
H 2.623 0.601 -1.032
C 1.818 1.154 -1.525
C 1.557 2.473 -0.822
H 2.453 3.095 -0.874
C -0.046 -0.004 0.198
H 1.036 -2.371 -0.633
S -1.582 2.192 0.301
C 0.706 -2.305 0.410
H 1.028 3.208 1.136
H -2.729 -2.196 -0.057
H -1.670 -0.501 1.415
C -1.499 -0.468 0.333
H -1.008 -2.867 1.566
H -1.509 -1.890 -1.288
H 0.751 3.000 -1.334
H 2.033 1.778 1.154
H -0.784 -3.815 0.098
H -3.384 0.594 0.152
N 0.802 -0.931 0.914
S 0.335 0.124 -1.613
C -1.698 -1.873 -0.212
H 2.115 1.303 -2.562
C 1.189 2.250 0.638

**C1CN[C@]23SCCC[C@H]2SC[C@@H]3C1, C10H17NS2**

Frequencies (harmonic, cm-1): 58, 146, 165, 182, 197, 215, 264, 278, 326, 346, 368, 397, 424, 451, 499, 527, 534, 619, 670, 711, 754, 767, 770, 790, 856, 868, 883, 898, 909, 946, 964, 974, 1009, 1030, 1056, 1076, 1090, 1107, 1133, 1144, 1164, 1172, 1181, 1200, 1216, 1224, 1257, 1276, 1284, 1307, 1312, 1347, 1352, 1359, 1369, 1374, 1383, 1396, 1404, 1474, 1480, 1484, 1490, 1492, 1498, 1499, 1512, 2987, 3029, 3032, 3035, 3043, 3048, 3057, 3060, 3075, 3078, 3086, 3088, 3097, 3104, 3115, 3137, 3525
Zero-point energy: 165.1 kcal/mol
Entropy at 298.15 K (vibrations below 60 cm^-1 counted as 60): 439.7 J/(mol K)
Rotational constants (GHz): 0.875, 0.678, 0.465

30
C1CN[C@]23SCCC[C@H]2SC[C@@H]3C1
H -1.778 -0.404 0.961
H 1.686 -0.000 -1.253
H -1.814 -0.988 -3.280
C -1.222 -1.148 -2.378
H -0.347 -2.769 -0.320
C 0.966 -0.286 1.224
H -0.272 0.794 2.587
S 0.548 -1.982 1.768
C -2.046 -0.790 -1.145
N 0.784 -0.454 -1.188
C 0.792 0.701 2.370
C 0.081 0.001 -0.009
H 2.461 2.071 2.237
H 1.141 3.524 0.422
H -1.558 -2.796 0.980
H 1.263 0.297 3.266
S -0.397 1.798 -0.061
H -2.456 0.216 -1.265
H 0.683 -0.626 -3.251
C -1.206 -0.825 0.132
C 1.388 2.071 2.033
H 2.011 -0.290 0.903
H 0.937 2.825 2.678
H -0.944 -2.203 -2.356
H -2.897 -1.466 -1.039
C 1.168 2.446 0.566
C 0.038 -0.301 -2.435
H -0.235 0.746 -2.612
H 1.972 2.061 -0.064
C -0.750 -2.224 0.529

**C1CN[C@]23SCCC[C@@H]2SC[C@@H]3C1, C10H17NS2**

Frequencies (harmonic, cm-1): 95, 130, 136, 178, 201, 240, 260, 278, 313, 350, 362, 406, 427, 447, 486, 509, 541, 619, 664, 682, 756, 769, 781, 848, 863, 870, 886, 895, 914, 932, 959, 978, 1004, 1019, 1066, 1079, 1094, 1113, 1132, 1143, 1167, 1177, 1189, 1211, 1222, 1247, 1259, 1265, 1302, 1310, 1320, 1349, 1358, 1359, 1369, 1373, 1384, 1398, 1405, 1482, 1488, 1492, 1492, 1496, 1499, 1513, 1519, 2972, 3025, 3037, 3047, 3048, 3052, 3059, 3064, 3073, 3078, 3078, 3088, 3096, 3100, 3110, 3136, 3557
Zero-point energy: 165.4 kcal/mol
Entropy at 298.15 K (vibrations below 60 cm^-1 counted as 60): 437.9 J/(mol K)
Rotational constants (GHz): 0.856, 0.681, 0.485

30
C1CN[C@]23SCCC[C@@H]2SC[C@@H]3C1
C -0.568 2.118 1.143
C 1.268 0.920 -0.351
C -2.367 -0.426 1.493
H -0.994 3.116 1.070
N -0.004 -0.715 0.972
H 3.366 0.663 -0.643
C 2.520 0.054 -0.321
H 1.668 -0.075 -2.967
H -2.849 0.098 -0.536
H -0.775 1.709 2.128
C -2.469 0.594 0.362
H 2.040 -2.043 -0.670
H -3.182 1.381 0.614
H -1.114 -2.091 2.053
H -1.186 1.792 -0.887
H -1.538 -2.038 0.336
S 1.241 2.210 0.935
C -1.260 -1.425 1.204
C -1.111 1.210 0.033
H -3.316 -0.953 1.605
H -2.160 0.073 2.440
H 1.357 -1.806 -3.041
C -0.033 0.143 -0.191
H 0.758 -1.373 0.905
H 3.344 -1.434 -1.663
H 2.730 -0.255 0.703
C 1.383 -0.945 -2.375
C 2.373 -1.174 -1.241
S -0.334 -0.753 -1.795
H 1.212 1.425 -1.316

**CC(=O)N(/C=C\C1(S(C)(=O)=O)COCOC1)[C@]1(Br)CCN[C@@H]1O, C13H21BrN2O6S**

Frequencies (harmonic, cm-1): 33, 39, 48, 57, 76, 92, 96, 108, 125, 130, 145, 153, 162, 169, 187, 219, 228, 252, 276, 281, 289, 301, 311, 335, 338, 373, 401, 421, 426, 461, 476, 485, 505, 518, 520, 533, 557, 580, 592, 599, 613, 654, 667, 759, 773, 793, 815, 850, 880, 905, 907, 947, 956, 967, 985, 990, 992, 998, 1005, 1024, 1058, 1075, 1076, 1091, 1094, 1105, 1114, 1165, 1166, 1186, 1195, 1203, 1221, 1222, 1244, 1263, 1277, 1282, 1308, 1324, 1341, 1349, 1355, 1356, 1359, 1369, 1380, 1389, 1409, 1418, 1430, 1434, 1434, 1450, 1468, 1469, 1473, 1474, 1486, 1488, 1498, 1522, 1535, 1707, 1744, 2960, 2990, 3037, 3040, 3058, 3068, 3083, 3095, 3123, 3126, 3131, 3133, 3147, 3150, 3160, 3166, 3175, 3176, 3204, 3621, 3776
Zero-point energy: 222.7 kcal/mol
Entropy at 298.15 K (vibrations below 60 cm^-1 counted as 60): 671.8 J/(mol K)
Rotational constants (GHz): 0.364, 0.138, 0.128

44
CC(=O)N(/C=C\C1(S(C)(=O)=O)COCOC1)[C@]1(Br)CCN[C@@H]1O
C -0.417 2.411 -1.179
H -3.311 -2.563 -0.352
C 0.475 -0.740 1.200
S 2.844 -0.150 -0.137
H -1.267 4.300 -1.787
C 1.251 -2.600 2.343
C 1.630 -2.636 0.060
H -2.622 4.342 0.076
C -0.490 -0.332 -1.723
N -1.470 0.196 -0.830
H -2.302 1.009 1.666
O 1.103 -1.212 2.383
C -2.445 -2.073 -0.783
H 0.351 0.335 1.296
C 0.670 -0.892 -1.378
C 3.808 -0.434 1.312
H 3.256 -0.099 2.183
H -0.728 -0.234 -2.778
H 1.288 -1.227 -2.204
H 0.271 -3.072 2.181
C -1.685 1.616 -0.928
O 3.571 -0.683 -1.256
O -1.765 1.790 1.489
H 0.329 2.084 -0.455
C -0.848 3.841 -0.890
H 4.056 -1.487 1.379
H -2.470 -2.161 -1.869
H 0.707 -3.194 -0.145
H -0.007 4.443 -0.552
C -2.298 2.341 0.300
H 1.683 -2.912 3.287
N -1.856 3.698 0.165
H 4.696 0.173 1.146
O 2.450 1.231 -0.133
O -3.395 -0.189 0.317
C 1.296 -1.136 -0.030
H 2.379 -2.906 -0.680
C -2.496 -0.622 -0.378
Br -2.940 1.954 -2.461
H -3.381 2.267 0.309
H -0.515 -1.199 1.125
O 2.134 -2.999 1.328
H -1.535 -2.560 -0.440
H -0.008 2.278 -2.176

**O=C(CCl)[C@H]1c2c(ncn2B(O)O)N[C@@H]1OC1CCCCC1, C13H19BClN3O4**

Frequencies (harmonic, cm-1): 24, 29, 36, 40, 66, 91, 96, 112, 124, 129, 164, 199, 219, 229, 237, 242, 275, 326, 332, 350, 378, 408, 428, 449, 463, 495, 524, 530, 542, 580, 595, 610, 636, 680, 695, 718, 742, 761, 790, 800, 803, 816, 852, 857, 865, 903, 909, 916, 939, 945, 979, 1001, 1015, 1049, 1055, 1059, 1072, 1094, 1099, 1113, 1122, 1130, 1159, 1175, 1184, 1193, 1203, 1223, 1239, 1275, 1280, 1286, 1291, 1293, 1316, 1339, 1342, 1346, 1349, 1373, 1388, 1388, 1398, 1400, 1403, 1433, 1446, 1453, 1463, 1487, 1489, 1493, 1495, 1500, 1513, 1531, 1661, 1758, 2962, 3020, 3020, 3023, 3029, 3038, 3038, 3063, 3068, 3083, 3084, 3088, 3089, 3096, 3117, 3272, 3554, 3647, 3881
Zero-point energy: 209.4 kcal/mol
Entropy at 298.15 K (vibrations below 60 cm^-1 counted as 60): 618.8 J/(mol K)
Rotational constants (GHz): 0.329, 0.159, 0.136

41
O=C(CCl)[C@H]1c2c(ncn2B(O)O)N[C@@H]1OC1CCCCC1
O 0.454 -0.513 -1.126
H 1.429 -0.962 0.609
B -0.288 4.422 0.816
C -1.258 -1.880 -0.008
H -0.898 -1.627 0.992
H 0.228 -2.141 -3.103
H -2.806 -4.661 -1.374
O -0.327 5.712 0.391
O -0.236 1.640 3.006
C -2.383 -3.656 -1.390
H -1.618 -3.806 -3.408
C -0.123 -1.815 -1.020
H -1.146 -4.001 0.333
N 2.403 0.592 -0.430
H -1.337 -1.437 -2.722
C 0.549 1.031 2.311
O -1.173 3.956 1.720
N 2.648 3.083 -0.930
C 0.337 0.972 0.809
C 1.806 0.392 2.853
H 2.721 0.227 -1.317
C -1.889 -3.271 0.000
H -0.494 -4.324 -2.167
C 1.176 -0.089 0.003
C -1.251 -3.572 -2.408
H -0.992 6.215 0.864
H -0.725 0.821 0.617
C 2.055 1.954 -0.445
N 0.759 3.592 0.221
H 1.961 5.087 -0.724
C 0.922 2.217 0.237
H -2.007 -1.132 -0.284
H 1.696 -0.691 2.811
C 1.835 4.038 -0.520
H 0.666 -2.517 -0.713
H -3.186 -2.975 -1.686
H -2.706 -3.303 0.721
Cl 2.146 0.846 4.520
H 2.648 0.670 2.219
H -0.986 3.096 2.126
C -0.609 -2.188 -2.406